**Computed tautomers (isolated molecules, 298.15 K, ±0.3 to 0.7 kcal/mol)**

tautomer A	tautomer B	ΔH (A to B) (kcal/mol)	ΔG (A to B) (kcal/mol)	B at equilibrium (%)
C=CCC(C=C)OCC=C[N+](=O)[O-]	C=CCC(C=C)OCC=C=[N+]([O-])O	39.4	39.3	<1
C=CC1CC1=O	C=CC1=C(O)C1	19.1	18.4	<1
C=CC1CC1=O	CC=C1CC1=O	5.1	4.6	<1
C=CC1CC1=O	CCc1cc1=O	-1.8	-2.4	98
C=CC1CC1=O	C=CC1C=C1O	20.5	20.5	<1
C=CC(C=NO)NC(=C)c1cnnnc1NN	C=CC(CN=O)N=C(C)c1c[nH]nnc1=NN	18.2	17.4	<1
C=CC(C=NO)NC(=C)c1cnnnc1NN	C=CC(C=NO)NC(C)=C1C=NNN=C1N=N	11.8	11.8	<1
C=CC(C=NO)NC(=C)c1cnnnc1NN	C=CC(C=NO)NC(C)=C1C=NN=NC1=NN	1.9	2.1	3
C=CC(C=NO)NC(=C)c1cnnnc1NN	C=CC(CN=O)NC(=C)c1cnnnc1NN	15.4	15.1	<1
CN1CC(F)CC1=O	CN1CC(F)C=C1O	24.8	25.2	<1
Cc1ccc(CC(=O)N(C)CF)cc1	Cc1ccc(C=C(O)N(C)CF)cc1	18.7	19.5	<1
Cc1cc(CO)cc(C#N)n1	C=C1C=C(CO)C=C(C#N)N1	21.9	22.5	<1